**Conformers of CC(=O)[C@@H](O[C@@H]1CN[C@H](S(C)(=O)=O)CC[C@@H]1F)c1ncsn1, computed (gas phase, atoms numbered as in the SMILES, hydrogens last, machine-learned potential, ±0.004 eV)**

conformer	shape	relative energy (eV)
1	C1-C2-C4-O5 -11°; C2-C4-O5-C6 -147°; C4-O5-C6-C7 -66°; N8-C9-S10-C11 -67°; C2-C4-C18-N19 -56°	0.000
2	C1-C2-C4-O5 -24°; C2-C4-O5-C6 -103°; C4-O5-C6-C7 -72°; N8-C9-S10-C11 57°; C2-C4-C18-N19 -18°; hydrogen bond N8-H···N22 2.25 Å	0.073
3	C1-C2-C4-O5 179°; C2-C4-O5-C6 -126°; C4-O5-C6-C7 -154°; N8-C9-S10-C11 56°; C2-C4-C18-N19 168°	0.151
4	C1-C2-C4-O5 165°; C2-C4-O5-C6 -108°; C4-O5-C6-C7 -158°; N8-C9-S10-C11 166°; C2-C4-C18-N19 168°	0.201
5	C1-C2-C4-O5 -169°; C2-C4-O5-C6 -146°; C4-O5-C6-C7 -154°; N8-C9-S10-C11 -49°; C2-C4-C18-N19 -49°	0.234